Calculated conformers (gas phase, atoms numbered as in the SMILES, hydrogens last, ±0.1 kcal/mol):

**NCC1=C[C@H](C(F)(F)F)C1**

| conformer | shape | energy above the lowest (kcal/mol) |
| --- | --- | --- |
| 1 | H11-N1-C2-C3 66°; N1-C2-C3-C4 6°; C4-C5-C6-F7 -50° | 0.00 |
| 2 | H11-N1-C2-C3 177°; N1-C2-C3-C4 128°; C4-C5-C6-F7 -171° | 0.19 |
| 3 | H11-N1-C2-C3 -53°; N1-C2-C3-C4 119°; C4-C5-C6-F7 70° | 0.24 |
| 4 | H11-N1-C2-C3 -172°; N1-C2-C3-C4 -126°; C4-C5-C6-F7 70° | 0.29 |
| 5 | H11-N1-C2-C3 -62°; N1-C2-C3-C4 -120°; C4-C5-C6-F7 -171° | 0.45 |

**NCC1=C[C@H](Oc2ccccc2)C1**

| conformer | shape | energy above the lowest (kcal/mol) |
| --- | --- | --- |
| 1 | H14-N1-C2-C3 -57°; N1-C2-C3-C4 1°; C4-C5-O6-C7 76°; C5-O6-C7-C8 -179° | 0.00 |
| 2 | H14-N1-C2-C3 64°; N1-C2-C3-C4 5°; C4-C5-O6-C7 -174°; C5-O6-C7-C8 4° | 0.28 |
| 3 | H14-N1-C2-C3 -66°; N1-C2-C3-C4 131°; C4-C5-O6-C7 -174°; C5-O6-C7-C8 3° | 0.52 |
| 4 | H14-N1-C2-C3 -175°; N1-C2-C3-C4 -122°; C4-C5-O6-C7 -176°; C5-O6-C7-C8 -175° | 0.67 |

**NCC1=C[C@H](S)C1**

| conformer | shape | energy above the lowest (kcal/mol) |
| --- | --- | --- |
| 1 | H8-N1-C2-C3 175°; N1-C2-C3-C4 128°; C4-C5-S6-H14 -48° | 0.00 |
| 2 | H8-N1-C2-C3 66°; N1-C2-C3-C4 -123°; C4-C5-S6-H14 -47° | 0.12 |
| 3 | H8-N1-C2-C3 66°; N1-C2-C3-C4 5°; C4-C5-S6-H14 74° | 0.52 |
| 4 | H8-N1-C2-C3 68°; N1-C2-C3-C4 -124°; C4-C5-S6-H14 -178° | 0.65 |
| 5 | H8-N1-C2-C3 -58°; N1-C2-C3-C4 -61°; C4-C5-S6-H14 -46° | 2.04 |

**NCC1=C[C@H]([SiH3])C1**

| conformer | shape | energy above the lowest (kcal/mol) |
| --- | --- | --- |
| 1 | H8-N1-C2-C3 -53°; N1-C2-C3-C4 116° | 0.00 |
| 2 | H8-N1-C2-C3 63°; N1-C2-C3-C4 5° | 0.05 |
| 3 | H8-N1-C2-C3 -61°; N1-C2-C3-C4 -122° | 0.06 |
| 4 | H8-N1-C2-C3 178°; N1-C2-C3-C4 123° | 0.06 |
| 5 | H8-N1-C2-C3 -175°; N1-C2-C3-C4 -127° | 0.07 |

**NCC1=C[C@H](c2ccc(C(F)(F)F)cc2)C1**

| conformer | shape | energy above the lowest (kcal/mol) |
| --- | --- | --- |
| 1 | H17-N1-C2-C3 -57°; N1-C2-C3-C4 1°; C4-C5-C6-C7 -41°; C8-C9-C10-F11 -114° | 0.00 |
| 2 | H17-N1-C2-C3 -65°; N1-C2-C3-C4 -4°; C4-C5-C6-C7 -42°; C8-C9-C10-F11 53° | 0.38 |
| 3 | H17-N1-C2-C3 61°; N1-C2-C3-C4 122°; C4-C5-C6-C7 -38°; C8-C9-C10-F11 -75° | 0.56 |
| 4 | H17-N1-C2-C3 174°; N1-C2-C3-C4 123°; C4-C5-C6-C7 133°; C8-C9-C10-F11 -148° | 0.63 |
| 5 | H17-N1-C2-C3 -176°; N1-C2-C3-C4 -122°; C4-C5-C6-C7 -39°; C8-C9-C10-F11 112° | 0.69 |

**NC[C@H]1C=C(O)C1**

| conformer | shape | energy above the lowest (kcal/mol) |
| --- | --- | --- |
| 1 | H8-N1-C2-C3 58°; N1-C2-C3-C4 -172°; C4-C5-O6-H14 0° | 0.00 |
| 2 | H8-N1-C2-C3 -59°; N1-C2-C3-C4 69°; C4-C5-O6-H14 0° | 0.13 |
| 3 | H8-N1-C2-C3 177°; N1-C2-C3-C4 -170°; C4-C5-O6-H14 -1° | 0.21 |
| 4 | H8-N1-C2-C3 51°; N1-C2-C3-C4 -49°; C4-C5-O6-H14 0° | 0.38 |
| 5 | H8-N1-C2-C3 177°; N1-C2-C3-C4 -53°; C4-C5-O6-H14 177° | 0.60 |